Heats of reaction (calculated, gas phase, 298.15 K, from a machine-learned potential, ±2 kJ/mol)

reaction,ΔH (kJ/mol),Gibbs energy of reaction (kJ/mol)
C=C(C)C(=C)C#N + O = C=C(C)C(C)(O)C#N,-22.9,23.3
CC(O)(C#N)C1(C)CC=CCC1 = C=C(C)C(C)(O)C#N + C=CC=C,162.4,97.4
CC(O)(C#N)C(C)(Br)CBr = C=C(C)C(C)(O)C#N + BrBr,109.5,58.6
C=C(C)C + CC(O)C#N = C=C(C)C(C)(O)C#N + C,-20.1,-10.9